Calculated enthalpies of isomers (gas phase, 298.15 K)

C12H12N4O3S (±4 kJ/mol):

isomer: enthalpy above the lowest of these (kJ/mol)
- CC(=O)c1ccc(Cc2snc(C(=O)O)c2NN)cn1: 10.0
- NS(=O)(=O)[C@@H]1c2ccccc2[C@H]1NC(=O)c1cnc[nH]1: 0.0

C10H10BN3O2 (±3 kJ/mol):

- N#Cc1ccc(C[C@@](N)(C#N)B(O)O)cc1: 75.9
- N#Cc1ccc([C@@](N)(C#N)CB(O)O)cc1: 71.1
- Nc1ccc(-c2ccnc(B(O)O)n2)cc1: 0.0

C9H10F3NO (±3 kJ/mol):

- C[C@@H](COC(F)(F)F)c1ccncc1: 10.5
- CC(C)c1cc(OC(F)(F)F)ccn1: 0.0

C10H11BFN5O3 (±1.3 kJ/mol):

- C[C@@H](c1nnn(B(O)O)n1)[C@H](C=O)c1cc(F)ccn1: 2.5
- C[C@@H](c1nnn(B(O)O)n1)[C@@H](C=O)c1cc(F)ccn1: 0.0